Calculated conformers (gas phase, atoms numbered as in the SMILES, hydrogens last, machine-learned potential, ±0.1 kcal/mol)

**c1ccc(C[C@@H]2C[C@H]2[C@@H]2CO2)cc1**

conformer: shape | ΔE (kcal/mol)
1: C3-C4-C5-C6 -97°; C4-C5-C6-C7 150°; C7-C8-C9-C10 118° | 0.00
2: C3-C4-C5-C6 81°; C4-C5-C6-C7 154°; C7-C8-C9-C10 118° | 0.01
3: C3-C4-C5-C6 -92°; C4-C5-C6-C7 -87°; C7-C8-C9-C10 115° | 1.01
4: C3-C4-C5-C6 91°; C4-C5-C6-C7 -83°; C7-C8-C9-C10 -122° | 1.37

**c1ccc(C[C@@H]2C[C@H]2[C@H]2CO2)cc1**

1: C3-C4-C5-C6 83°; C4-C5-C6-C7 152°; C7-C8-C9-C10 -46° | 0.00
2: C3-C4-C5-C6 -89°; C4-C5-C6-C7 36°; C7-C8-C9-C10 -45° | 0.06
3: C3-C4-C5-C6 88°; C4-C5-C6-C7 -85°; C7-C8-C9-C10 -46° | 0.35
4: C3-C4-C5-C6 79°; C4-C5-C6-C7 151°; C7-C8-C9-C10 -170° | 0.60
5: C3-C4-C5-C6 86°; C4-C5-C6-C7 -89°; C7-C8-C9-C10 -169° | 1.06

**c1ccc(C[C@@H]2C[C@@H]2c2ccccc2)cc1**

1: C3-C4-C5-C6 74°; C4-C5-C6-C7 154°; C7-C8-C9-C10 1° | 0.00
2: C3-C4-C5-C6 71°; C4-C5-C6-C7 152°; C7-C8-C9-C10 -176° | 0.03
3: C3-C4-C5-C6 92°; C4-C5-C6-C7 -88°; C7-C8-C9-C10 -146° | 1.12
4: C3-C4-C5-C6 -176°; C4-C5-C6-C7 158°; C7-C8-C9-C10 26° | 1.19

**c1coc([C@@H]2C[C@@H]2C2CC2)c1**

1: O3-C4-C5-C6 146°; C6-C7-C8-C9 66° | 0.00
2: O3-C4-C5-C6 156°; C6-C7-C8-C9 -176° | 0.05
3: O3-C4-C5-C6 -22°; C6-C7-C8-C9 62° | 0.57
4: O3-C4-C5-C6 150°; C6-C7-C8-C9 -60° | 1.28
5: O3-C4-C5-C6 -15°; C6-C7-C8-C9 -59° | 2.30